Geometry (calculated, isolated molecules, Å, at the energy minimum):

**C#C[C@@H]1NC[C@H](OC)[C@H]1N(C[N+](=O)[O-])c1ncns1, C10H13N5O3S**

32
C10H13N5O3S
H -0.64 -2.62 1.54
H -3.10 -3.65 -1.86
H -1.55 -0.39 0.30
C 0.33 -0.09 1.22
N 2.71 1.51 -3.05
N 1.92 0.10 -1.38
H -2.43 0.85 -1.23
O -0.60 0.33 2.21
H 3.93 0.19 -2.03
H 1.10 -1.56 2.65
C 1.01 -1.42 1.58
H 2.00 -1.45 1.13
H 0.79 0.46 3.76
C -0.51 -0.45 -0.02
H 0.68 -1.98 -0.97
C 0.82 0.71 -1.72
S 1.09 1.87 -2.98
O -0.51 2.80 0.12
H 0.51 1.96 2.85
H 1.04 0.71 1.01
C -2.27 -3.16 -1.42
C 2.93 0.58 -2.15
N -0.40 0.45 -1.17
H -1.47 1.65 -2.49
C 0.03 1.06 3.25
N 0.20 -2.49 0.98
O -2.42 3.33 -0.78
H -0.74 1.34 3.95
C -1.31 -2.63 -0.93
N -1.46 2.60 -0.62
C -1.48 1.31 -1.45
C -0.19 -1.93 -0.31

Rotational constants (GHz): 0.401, 0.306, 0.262

**CS(=O)(=O)C(=O)/C=C/C(O)O, C5H8O5S**

19
C5H8O5S
H -2.72 -0.62 2.71
O -0.08 -1.19 2.24
H 1.04 -0.59 -3.13
H 1.55 -1.44 0.21
S -1.61 0.55 1.00
C 1.56 -0.22 -2.24
O 2.05 1.04 -2.62
H 3.19 -1.16 -2.61
H -1.71 0.72 3.35
H 2.42 1.46 -1.84
H -3.25 1.08 2.51
C -0.19 -0.61 1.19
O -1.08 1.88 0.87
C -2.39 0.41 2.57
H -0.22 0.59 -1.28
O -2.48 0.03 -0.01
O 2.59 -1.09 -1.87
C 0.73 -0.75 0.05
C 0.59 -0.10 -1.10

Rotational constants (GHz): 1.945, 0.518, 0.457

**CC(C)(C)[C@@H]1CCC[C@@H](C#N)C1, C11H19N**

31
C11H19N
H -1.61 -0.61 1.02
C -2.31 -0.02 -0.93
H 1.47 -1.05 -1.09
H 0.27 -1.90 -0.12
H 0.52 2.69 1.01
N 0.03 0.56 -3.83
H 1.30 -1.48 1.82
H 2.84 -0.21 0.26
H 1.31 2.20 2.51
C -1.93 -1.29 -1.66
C -0.45 -1.29 -2.03
H -1.73 1.13 0.79
C 2.42 0.72 0.63
H -2.11 -2.16 -1.01
H 1.61 -0.24 3.03
C 0.99 0.57 1.13
H 2.48 1.46 -0.18
C -1.44 0.20 0.30
C 0.57 1.90 1.76
C 0.96 -0.52 2.20
H 0.18 1.07 -0.78
H -2.21 0.83 -1.60
H -0.39 1.83 2.26
H -0.05 -0.66 2.61
H -0.18 -2.25 -2.48
H 3.07 1.07 1.44
C 0.42 -1.05 -0.79
H -3.36 -0.06 -0.63
H -2.54 -1.43 -2.55
C 0.05 0.25 -0.06
C -0.18 -0.26 -3.04

Rotational constants (GHz): 1.451, 0.645, 0.568

**CC(C)(C)[C@@H]1CCC[C@H](C#N)C1, C11H19N**

31
C11H19N
H 1.61 1.32 -2.30
H 1.01 -2.12 1.90
H -0.91 -1.09 -0.39
N -1.15 3.35 -3.05
H 1.67 0.32 2.04
H 0.55 -1.54 -2.41
H 2.24 -1.07 -2.37
H -1.90 -0.25 3.02
H 0.89 0.55 -3.70
H 1.95 -0.07 -0.13
C 0.62 0.55 2.26
H -1.25 0.27 -2.48
H -2.01 0.96 1.76
H 1.47 -1.75 -0.13
H -0.66 -2.57 1.51
C 1.25 -0.79 -2.03
C -0.55 1.01 -0.57
H 0.43 1.58 1.98
C -0.87 2.30 -2.64
C -0.04 -1.84 2.04
C -0.51 0.99 -2.11
H -2.48 -0.71 1.42
C 0.88 0.57 -2.61
C -0.19 -0.36 0.01
H 0.49 0.47 3.34
C -1.76 -0.08 1.96
H -1.55 1.31 -0.26
C -0.33 -0.42 1.55
H 0.15 1.77 -0.22
C 1.20 -0.77 -0.50
H -0.25 -1.92 3.10

Rotational constants (GHz): 1.510, 0.581, 0.475

**O=C(O)[C@@H]1CNC[C@@H]1[N+](=O)[O-], C5H8N2O4**

19
C5H8N2O4
C -1.35 -0.84 -0.15
O 1.68 2.43 -0.11
H -1.57 -0.40 -1.12
H -1.31 1.91 0.34
C -1.01 1.13 1.03
H -1.76 -1.84 -0.13
H 0.39 -1.46 0.93
H -1.93 -0.53 1.77
O 0.51 1.37 -1.59
O 0.60 -1.91 -1.98
H 1.14 0.69 1.41
C 1.00 -1.26 -1.05
N -1.92 -0.00 0.90
O 2.30 -0.93 -0.88
H -1.02 1.53 2.04
N 0.92 1.54 -0.45
H 2.78 -1.25 -1.66
C 0.16 -0.80 0.10
C 0.41 0.63 0.61

Rotational constants (GHz): 1.382, 1.242, 0.790

**N#C[C@@](O)(CS)C(N)=O, C4H6N2O2S**

15
C4H6N2O2S
C 0.92 -1.09 0.24
H 0.22 0.33 -1.96
H 1.10 -2.82 1.27
C 0.04 0.17 0.18
H -0.19 -1.77 1.81
H -1.62 0.77 0.96
N 0.56 -1.98 1.18
H -0.86 2.61 -1.28
C -0.57 0.26 -1.22
H -1.14 -0.65 -1.40
S -1.75 1.61 -1.38
N 1.52 2.32 0.57
O 1.83 -1.22 -0.55
C 0.90 1.36 0.41
O -0.96 0.10 1.17

Rotational constants (GHz): 2.005, 1.014, 0.896